Computed forces (±0.2 kcal/mol/Å), one bond to hydrogen stretched or pressed. Atoms in the order of the SMILES, hydrogens last

| molecule | bond | relaxed length (Å) | length (Å) | force on H, away from its neighbour (kcal/mol/Å) | energy above the relaxed shape (kcal/mol) |
| --- | --- | --- | --- | --- | --- |
| COC(=O)c1cc(C)n[nH]1 | C8–H16 | 1.088 | 0.957 | 149.4 | 8.6 |
| Br[C@@H](CC[C@@H]1CO1)C1CC1 | C6–H18 | 1.082 | 0.994 | 89.8 | 3.6 |
| C=C[C@@H](S/C=C/F)C(=C)C | C1–H11 | 1.082 | 1.407 | -109.3 | 24.0 |
| C[S@@](=O)N1C(=O)CC(=O)NC1=O | C7–H17 | 1.094 | 1.422 | -101.5 | 22.6 |